## Reaction enthalpies from bond strengths (computed, isolated molecules, 298.15 K, bond dissociation enthalpies in kcal/mol, machine-learned potential, ±0.6 kcal/mol)

CN(C)c1cccc(C=CCC(F)(F)F)c1 + hydrogen ([H][H]) -> CC=Cc1cccc(N(C)C)c1 + fluoroform (FC(F)F); broken C-C in CN(C)c1cccc(C=CCC(F)(F)F)c1 82.4, H-H in hydrogen ([H][H]) 104.1; formed C-H in CC=Cc1cccc(N(C)C)c1 82.9, C-H in fluoroform (FC(F)F) 106.6; ΔH 186.5 - 189.5 = -3.0 kcal/mol